Conformers (calculated, gas phase, atoms numbered as in the SMILES, hydrogens last, ±0.1 kcal/mol)

**N[C@]12C[C@H](S(N)(=O)=O)[C@@H](C(F)F)C[C@H]1O[C@H]2Cl**

| conformer | shape | relative energy (kcal/mol) |
| --- | --- | --- |
| 1 | H18-N1-C2-C3 51°; C3-C4-S5-N6 56°; C4-S5-N6-H23 115°; C4-C9-C10-F11 65°; hydrogen bond N1-H···O7 2.01 Å | 0.00 |
| 2 | H18-N1-C2-C3 -171°; C3-C4-S5-N6 63°; C4-S5-N6-H23 -123°; C4-C9-C10-F11 68° | 0.59 |
| 3 | H18-N1-C2-C3 -170°; C3-C4-S5-N6 -79°; C4-S5-N6-H23 84°; C4-C9-C10-F11 -60°; hydrogen bond N6-H···N1 2.10 Å | 0.77 |
| 4 | H18-N1-C2-C3 54°; C3-C4-S5-N6 57°; C4-S5-N6-H23 110°; C4-C9-C10-F11 -178°; hydrogen bond N1-H···O7 2.09 Å | 1.31 |
| 5 | H18-N1-C2-C3 50°; C3-C4-S5-N6 175°; C4-S5-N6-H23 -101°; C4-C9-C10-F11 -174° | 1.50 |

**N[C@]12C[C@H](S(N)(=O)=O)[C@@H](C(F)F)C[C@H]1O[C@@H]2Cl**

| conformer | shape | relative energy (kcal/mol) |
| --- | --- | --- |
| 1 | H18-N1-C2-C3 -166°; C3-C4-S5-N6 -75°; C4-S5-N6-H23 79°; C4-C9-C10-F11 -168°; hydrogen bond N6-H···N1 2.12 Å | 0.00 |
| 2 | H18-N1-C2-C3 -172°; C3-C4-S5-N6 -90°; C4-S5-N6-H23 -153°; C4-C9-C10-F11 67°; hydrogen bond N6-H···N1 2.17 Å | 0.27 |
| 3 | H18-N1-C2-C3 -167°; C3-C4-S5-N6 64°; C4-S5-N6-H23 115°; C4-C9-C10-F11 -176° | 1.59 |
| 4 | H18-N1-C2-C3 -169°; C3-C4-S5-N6 159°; C4-S5-N6-H23 131°; C4-C9-C10-F11 -168° | 2.72 |
| 5 | H18-N1-C2-C3 -168°; C3-C4-S5-N6 -63°; C4-S5-N6-H23 -123°; C4-C9-C10-F11 -52° | 2.95 |

**N[C@]12C[C@H](S(N)(=O)=O)[C@@H](C(F)F)C[C@@H]1O[C@H]2Cl**

| conformer | shape | relative energy (kcal/mol) |
| --- | --- | --- |
| 1 | H18-N1-C2-C3 179°; C3-C4-S5-N6 -101°; C4-S5-N6-H23 81°; C4-C9-C10-F11 -62°; N1 on C2 axial; C16 on C2 equatorial; S5 on C4 axial; C10 on C9 axial; O15 on C14 equatorial; hydrogen bond N6-H···N1 2.23 Å | 0.00 |
| 2 | H18-N1-C2-C3 -178°; C3-C4-S5-N6 -95°; C4-S5-N6-H23 51°; C4-C9-C10-F11 -176°; N1 on C2 axial; C16 on C2 equatorial; S5 on C4 axial; C10 on C9 axial; O15 on C14 equatorial; hydrogen bond N6-H···N1 2.08 Å | 0.65 |
| 3 | H18-N1-C2-C3 178°; C3-C4-S5-N6 52°; C4-S5-N6-H23 -116°; C4-C9-C10-F11 177° | 0.67 |
| 4 | H18-N1-C2-C3 42°; C3-C4-S5-N6 -65°; C4-S5-N6-H23 109°; C4-C9-C10-F11 71° | 0.99 |
| 5 | H18-N1-C2-C3 48°; C3-C4-S5-N6 162°; C4-S5-N6-H23 -103°; C4-C9-C10-F11 -57°; hydrogen bond N1-H···O8 2.03 Å | 1.41 |

**N[C@]12C[C@@]13[C@H](CCC[C@H]3OCc1coc(/C=N/O)n1)CS2**

| conformer | shape | relative energy (kcal/mol) |
| --- | --- | --- |
| 1 | H22-N1-C2-C3 45°; C8-C9-O10-C11 -74°; C9-O10-C11-C12 -169°; O10-C11-C12-C13 5°; O14-C15-C16-N17 0°; C3 on C4 equatorial; C2 on C4 axial; C20 on C5 equatorial; O10 on C9 equatorial; hydrogen bond N1-H···O10 2.16 Å | 0.00 |
| 2 | H22-N1-C2-C3 39°; C8-C9-O10-C11 -93°; C9-O10-C11-C12 -79°; O10-C11-C12-C13 -95°; O14-C15-C16-N17 0°; C3 on C4 equatorial; C2 on C4 axial; C20 on C5 equatorial; O10 on C9 equatorial; hydrogen bond N1-H···O10 2.21 Å | 0.19 |
| 3 | H22-N1-C2-C3 35°; C8-C9-O10-C11 -118°; C9-O10-C11-C12 175°; O10-C11-C12-C13 -7°; O14-C15-C16-N17 0°; C3 on C4 equatorial; C2 on C4 axial; C20 on C5 equatorial; O10 on C9 equatorial; hydrogen bond N1-H···O10 2.25 Å | 0.78 |
| 4 | H22-N1-C2-C3 45°; C8-C9-O10-C11 -104°; C9-O10-C11-C12 66°; O10-C11-C12-C13 -110°; O14-C15-C16-N17 1°; C3 on C4 equatorial; C2 on C4 axial; C20 on C5 equatorial; O10 on C9 equatorial; hydrogen bond N1-H···O10 2.09 Å | 1.19 |

**N[C@]12C[C@H]3C[C@H](C=O)CC[C@H]3[C@H]1CCCN2**

| conformer | shape | relative energy (kcal/mol) |
| --- | --- | --- |
| 1 | H17-N1-C2-C3 52°; C5-C6-C7-O8 -1°; N1 on C2 axial; C3 on C2 equatorial; C11 on C12 axial; C3 on C4 axial; C7 on C6 equatorial; C12 on C11 equatorial | 0.00 |
| 2 | H17-N1-C2-C3 -70°; C5-C6-C7-O8 6° | 0.85 |
| 3 | H17-N1-C2-C3 -60°; C5-C6-C7-O8 -121° | 1.16 |
| 4 | H17-N1-C2-C3 61°; C5-C6-C7-O8 0° | 1.30 |
| 5 | H17-N1-C2-C3 -71°; C5-C6-C7-O8 120° | 1.53 |

**N[C@]12C[C@H]3C[C@H](C=O)CC[C@@H]3[C@@H]1CCCN2**

| conformer | shape | relative energy (kcal/mol) |
| --- | --- | --- |
| 1 | H17-N1-C2-C3 -75°; C5-C6-C7-O8 -138°; N1 on C2 axial; C3 on C2 equatorial; C11 on C12 equatorial; C3 on C4 equatorial; C7 on C6 axial; C12 on C11 equatorial | 0.00 |
| 2 | H17-N1-C2-C3 -70°; C5-C6-C7-O8 13°; N1 on C2 axial; C3 on C2 equatorial; C11 on C12 equatorial; C3 on C4 equatorial; C7 on C6 axial; C12 on C11 equatorial | 0.44 |
| 3 | H17-N1-C2-C3 52°; C5-C6-C7-O8 5°; N1 on C2 axial; C3 on C2 equatorial; C11 on C12 equatorial; C3 on C4 equatorial; C7 on C6 axial; C12 on C11 equatorial | 0.83 |
| 4 | H17-N1-C2-C3 -73°; C5-C6-C7-O8 129°; N1 on C2 axial; C3 on C2 equatorial; C11 on C12 equatorial; C3 on C4 equatorial; C7 on C6 axial; C12 on C11 equatorial | 2.37 |
| 5 | H17-N1-C2-C3 -61°; C5-C6-C7-O8 -5° | 2.78 |